Conformers of C=C[C@H](C[C@@H](C=C)c1ccc(C)cc1)C(N)=O, computed (gas phase, atoms numbered as in the SMILES, hydrogens last, from a machine-learned potential, ±0.004 eV)

| conformer | shape | ΔE (eV) |
| --- | --- | --- |
| 1 | C1-C2-C3-C4 -114°; C2-C3-C4-C5 179°; C3-C4-C5-C6 179°; C4-C5-C6-C7 2°; C4-C5-C8-C9 116° | 0.000 |
| 2 | C1-C2-C3-C4 -124°; C2-C3-C4-C5 66°; C3-C4-C5-C6 64°; C4-C5-C6-C7 -117°; C4-C5-C8-C9 125° | 0.027 |
| 3 | C1-C2-C3-C4 -118°; C2-C3-C4-C5 67°; C3-C4-C5-C6 66°; C4-C5-C6-C7 -116°; C4-C5-C8-C9 -57° | 0.063 |
| 4 | C1-C2-C3-C4 5°; C2-C3-C4-C5 178°; C3-C4-C5-C6 -177°; C4-C5-C6-C7 -111°; C4-C5-C8-C9 121° | 0.064 |
| 5 | C1-C2-C3-C4 -119°; C2-C3-C4-C5 161°; C3-C4-C5-C6 56°; C4-C5-C6-C7 -118°; C4-C5-C8-C9 -61° | 0.077 |